## Bond lengths and angles (calculated, isolated molecules, atoms numbered as in the SMILES, hydrogens last)

### O[C@H]1CO[C@H](/N=C\[C@H]2NCCc3ccccc32)SC1

{"bond": "O1-C2", "length_angstrom": 1.411}
{"bond": "C2-C3", "length_angstrom": 1.519}
{"bond": "C3-O4", "length_angstrom": 1.427}
{"bond": "O4-C5", "length_angstrom": 1.396}
{"bond": "C5-N6", "length_angstrom": 1.447}
{"bond": "N6=C7", "length_angstrom": 1.271}
{"bond": "C7-C8", "length_angstrom": 1.512}
{"bond": "C8-N9", "length_angstrom": 1.458}
{"bond": "N9-C10", "length_angstrom": 1.458}
{"bond": "C10-C11", "length_angstrom": 1.516}
{"bond": "C11-C12", "length_angstrom": 1.507}
{"bond": "C12:C13", "length_angstrom": 1.396}
{"bond": "C13:C14", "length_angstrom": 1.387}
{"bond": "C14:C15", "length_angstrom": 1.392}
{"bond": "C15:C16", "length_angstrom": 1.387}
{"bond": "C16:C17", "length_angstrom": 1.397}
{"bond": "C5-S18", "length_angstrom": 1.835}
{"bond": "S18-C19", "length_angstrom": 1.814}
{"bond": "C19-C2", "length_angstrom": 1.525}
{"bond": "C17-C8", "length_angstrom": 1.515}
{"bond": "C17:C12", "length_angstrom": 1.396}
{"bond": "O1-H20", "length_angstrom": 0.963}
{"bond": "C2-H21", "length_angstrom": 1.092}
{"bond": "C3-H22", "length_angstrom": 1.086}
{"bond": "C3-H23", "length_angstrom": 1.091}
{"bond": "C5-H24", "length_angstrom": 1.089}
{"bond": "C7-H25", "length_angstrom": 1.088}
{"bond": "C8-H26", "length_angstrom": 1.099}
{"bond": "N9-H27", "length_angstrom": 1.013}
{"bond": "C10-H28", "length_angstrom": 1.089}
{"bond": "C10-H29", "length_angstrom": 1.100}
{"bond": "C11-H30", "length_angstrom": 1.091}
{"bond": "C11-H31", "length_angstrom": 1.092}
{"bond": "C13-H32", "length_angstrom": 1.083}
{"bond": "C14-H33", "length_angstrom": 1.081}
{"bond": "C15-H34", "length_angstrom": 1.081}
{"bond": "C16-H35", "length_angstrom": 1.084}
{"bond": "C19-H36", "length_angstrom": 1.090}
{"bond": "C19-H37", "length_angstrom": 1.088}

{"angle": "O1-C2-C3", "value_degrees": 111.7}
{"angle": "O1-C2-C19", "value_degrees": 111.5}
{"angle": "C3-C2-C19", "value_degrees": 111.1}
{"angle": "C2-C3-O4", "value_degrees": 111.8}
{"angle": "C3-O4-C5", "value_degrees": 114.5}
{"angle": "O4-C5-N6", "value_degrees": 110.0}
{"angle": "O4-C5-S18", "value_degrees": 111.3}
{"angle": "N6-C5-S18", "value_degrees": 111.5}
{"angle": "C5-N6-C7", "value_degrees": 119.9}
{"angle": "N6-C7-C8", "value_degrees": 129.0}
{"angle": "C7-C8-N9", "value_degrees": 106.4}
{"angle": "C7-C8-C17", "value_degrees": 109.8}
{"angle": "N9-C8-C17", "value_degrees": 111.1}
{"angle": "C8-N9-C10", "value_degrees": 111.5}

### O[C@H]1CO[C@@H](/N=C\[C@H]2NCCc3ccccc32)SC1

{"bond": "O1-C2", "length_angstrom": 1.408}
{"bond": "C2-C3", "length_angstrom": 1.521}
{"bond": "C3-O4", "length_angstrom": 1.424}
{"bond": "O4-C5", "length_angstrom": 1.409}
{"bond": "C5-N6", "length_angstrom": 1.442}
{"bond": "N6=C7", "length_angstrom": 1.272}
{"bond": "C7-C8", "length_angstrom": 1.512}
{"bond": "C8-N9", "length_angstrom": 1.457}
{"bond": "N9-C10", "length_angstrom": 1.456}
{"bond": "C10-C11", "length_angstrom": 1.516}
{"bond": "C11-C12", "length_angstrom": 1.506}
{"bond": "C12:C13", "length_angstrom": 1.396}
{"bond": "C13:C14", "length_angstrom": 1.387}
{"bond": "C14:C15", "length_angstrom": 1.392}
{"bond": "C15:C16", "length_angstrom": 1.387}
{"bond": "C16:C17", "length_angstrom": 1.397}
{"bond": "C5-S18", "length_angstrom": 1.815}
{"bond": "S18-C19", "length_angstrom": 1.811}
{"bond": "C19-C2", "length_angstrom": 1.524}
{"bond": "C17-C8", "length_angstrom": 1.513}
{"bond": "C17:C12", "length_angstrom": 1.396}
{"bond": "O1-H20", "length_angstrom": 0.965}
{"bond": "C2-H21", "length_angstrom": 1.092}
{"bond": "C3-H22", "length_angstrom": 1.098}
{"bond": "C3-H23", "length_angstrom": 1.087}
{"bond": "C5-H24", "length_angstrom": 1.099}
{"bond": "C7-H25", "length_angstrom": 1.088}
{"bond": "C8-H26", "length_angstrom": 1.100}
{"bond": "N9-H27", "length_angstrom": 1.012}
{"bond": "C10-H28", "length_angstrom": 1.101}
{"bond": "C10-H29", "length_angstrom": 1.089}
{"bond": "C11-H30", "length_angstrom": 1.092}
{"bond": "C11-H31", "length_angstrom": 1.091}
{"bond": "C13-H32", "length_angstrom": 1.083}
{"bond": "C14-H33", "length_angstrom": 1.081}
{"bond": "C15-H34", "length_angstrom": 1.081}
{"bond": "C16-H35", "length_angstrom": 1.084}
{"bond": "C19-H36", "length_angstrom": 1.088}
{"bond": "C19-H37", "length_angstrom": 1.092}

{"angle": "O1-C2-C3", "value_degrees": 111.1}
{"angle": "O1-C2-C19", "value_degrees": 111.6}
{"angle": "C3-C2-C19", "value_degrees": 110.9}
{"angle": "C2-C3-O4", "value_degrees": 112.1}
{"angle": "C3-O4-C5", "value_degrees": 112.7}
{"angle": "O4-C5-N6", "value_degrees": 109.7}
{"angle": "O4-C5-S18", "value_degrees": 111.9}
{"angle": "N6-C5-S18", "value_degrees": 105.8}
{"angle": "C5-N6-C7", "value_degrees": 118.2}
{"angle": "N6-C7-C8", "value_degrees": 128.8}
{"angle": "C7-C8-N9", "value_degrees": 106.5}
{"angle": "C7-C8-C17", "value_degrees": 109.9}
{"angle": "N9-C8-C17", "value_degrees": 111.2}
{"angle": "C8-N9-C10", "value_degrees": 111.7}

### O[C@H]1CO[C@@H](/N=C\[C@@H]2NCCc3ccccc32)SC1

{"bond": "O1-C2", "length_angstrom": 1.410}
{"bond": "C2-C3", "length_angstrom": 1.522}
{"bond": "C3-O4", "length_angstrom": 1.421}
{"bond": "O4-C5", "length_angstrom": 1.405}
{"bond": "C5-N6", "length_angstrom": 1.439}
{"bond": "N6=C7", "length_angstrom": 1.271}
{"bond": "C7-C8", "length_angstrom": 1.530}
{"bond": "C8-N9", "length_angstrom": 1.462}
{"bond": "N9-C10", "length_angstrom": 1.461}
{"bond": "C10-C11", "length_angstrom": 1.522}
{"bond": "C11-C12", "length_angstrom": 1.508}
{"bond": "C12:C13", "length_angstrom": 1.397}
{"bond": "C13:C14", "length_angstrom": 1.387}
{"bond": "C14:C15", "length_angstrom": 1.393}
{"bond": "C15:C16", "length_angstrom": 1.387}
{"bond": "C16:C17", "length_angstrom": 1.397}
{"bond": "C5-S18", "length_angstrom": 1.821}
{"bond": "S18-C19", "length_angstrom": 1.812}
{"bond": "C19-C2", "length_angstrom": 1.524}
{"bond": "C17-C8", "length_angstrom": 1.516}
{"bond": "C17:C12", "length_angstrom": 1.396}
{"bond": "O1-H20", "length_angstrom": 0.965}
{"bond": "C2-H21", "length_angstrom": 1.092}
{"bond": "C3-H22", "length_angstrom": 1.097}
{"bond": "C3-H23", "length_angstrom": 1.088}
{"bond": "C5-H24", "length_angstrom": 1.095}
{"bond": "C7-H25", "length_angstrom": 1.089}
{"bond": "C8-H26", "length_angstrom": 1.090}
{"bond": "N9-H27", "length_angstrom": 1.013}
{"bond": "C10-H28", "length_angstrom": 1.089}
{"bond": "C10-H29", "length_angstrom": 1.093}
{"bond": "C11-H30", "length_angstrom": 1.092}
{"bond": "C11-H31", "length_angstrom": 1.094}
{"bond": "C13-H32", "length_angstrom": 1.083}
{"bond": "C14-H33", "length_angstrom": 1.081}
{"bond": "C15-H34", "length_angstrom": 1.081}
{"bond": "C16-H35", "length_angstrom": 1.084}
{"bond": "C19-H36", "length_angstrom": 1.088}
{"bond": "C19-H37", "length_angstrom": 1.092}

{"angle": "O1-C2-C3", "value_degrees": 111.1}
{"angle": "O1-C2-C19", "value_degrees": 111.4}
{"angle": "C3-C2-C19", "value_degrees": 111.0}
{"angle": "C2-C3-O4", "value_degrees": 111.9}
{"angle": "C3-O4-C5", "value_degrees": 112.4}
{"angle": "O4-C5-N6", "value_degrees": 110.7}
{"angle": "O4-C5-S18", "value_degrees": 111.2}
{"angle": "N6-C5-S18", "value_degrees": 106.0}
{"angle": "C5-N6-C7", "value_degrees": 120.0}
{"angle": "N6-C7-C8", "value_degrees": 129.1}
{"angle": "C7-C8-N9", "value_degrees": 109.6}
{"angle": "C7-C8-C17", "value_degrees": 109.5}
{"angle": "N9-C8-C17", "value_degrees": 114.4}
{"angle": "C8-N9-C10", "value_degrees": 111.3}

### CC(=O)[C@H]1O[C@@H]1C

{"bond": "C1-C2", "length_angstrom": 1.502}
{"bond": "C2=O3", "length_angstrom": 1.212}
{"bond": "C2-C4", "length_angstrom": 1.497}
{"bond": "C4-O5", "length_angstrom": 1.431}
{"bond": "O5-C6", "length_angstrom": 1.424}
{"bond": "C6-C7", "length_angstrom": 1.496}
{"bond": "C6-C4", "length_angstrom": 1.470}
{"bond": "C1-H8", "length_angstrom": 1.089}
{"bond": "C1-H9", "length_angstrom": 1.085}
{"bond": "C1-H10", "length_angstrom": 1.090}
{"bond": "C4-H11", "length_angstrom": 1.084}
{"bond": "C6-H12", "length_angstrom": 1.086}
{"bond": "C7-H13", "length_angstrom": 1.088}
{"bond": "C7-H14", "length_angstrom": 1.089}
{"bond": "C7-H15", "length_angstrom": 1.089}

{"angle": "C1-C2-O3", "value_degrees": 123.2}
{"angle": "C1-C2-C4", "value_degrees": 117.6}
{"angle": "O3-C2-C4", "value_degrees": 119.1}
{"angle": "C2-C4-O5", "value_degrees": 117.1}
{"angle": "C2-C4-C6", "value_degrees": 120.7}
{"angle": "O5-C4-C6", "value_degrees": 58.8}
{"angle": "C4-O5-C6", "value_degrees": 62.0}
{"angle": "O5-C6-C7", "value_degrees": 116.7}
{"angle": "O5-C6-C4", "value_degrees": 59.2}
{"angle": "C7-C6-C4", "value_degrees": 121.2}